**Conformers, calculated (isolated molecules, atoms numbered as in the SMILES, hydrogens last, machine-learned potential, ±0.4 kJ/mol)**

**NS(=O)(=O)Cn1cnnc1**

| conformer | shape | energy above the lowest (kJ/mol) |
| --- | --- | --- |
| 1 | H11-N1-S2-O3 2°; N1-S2-C5-N6 58°; S2-C5-N6-C7 -100° | 0.00 |
| 2 | H11-N1-S2-O3 -3°; N1-S2-C5-N6 180°; S2-C5-N6-C7 -88° | 6.37 |

**NS(=O)(=O)Cn1nc(C=O)c(C(=O)[N+](=O)[O-])n1**

| conformer | shape | energy above the lowest (kJ/mol) |
| --- | --- | --- |
| 1 | H18-N1-S2-O3 130°; N1-S2-C5-N6 -74°; S2-C5-N6-N7 -97°; N7-C8-C9-O10 170°; C8-C11-C12-O13 134° | 0.00 |
| 2 | H18-N1-S2-O3 3°; N1-S2-C5-N6 -61°; S2-C5-N6-N7 -84°; N7-C8-C9-O10 -171°; C8-C11-C12-O13 -131° | 0.90 |
| 3 | H18-N1-S2-O3 -172°; N1-S2-C5-N6 72°; S2-C5-N6-N7 -61°; N7-C8-C9-O10 2°; C8-C11-C12-O13 4° | 1.62 |
| 4 | H18-N1-S2-O3 2°; N1-S2-C5-N6 -66°; S2-C5-N6-N7 89°; N7-C8-C9-O10 170°; C8-C11-C12-O13 132° | 2.62 |
| 5 | H18-N1-S2-O3 -135°; N1-S2-C5-N6 70°; S2-C5-N6-N7 -85°; N7-C8-C9-O10 -168°; C8-C11-C12-O13 -135° | 2.68 |

**NS(=O)(=O)c1[nH]cc2cncc(C(F)F)c12**

| conformer | shape | energy above the lowest (kJ/mol) |
| --- | --- | --- |
| 1 | H17-N1-S2-O3 157°; N1-S2-C5-N6 -100°; C11-C12-C13-F14 119° | 0.00 |
| 2 | H17-N1-S2-O3 -47°; N1-S2-C5-N6 -112°; C11-C12-C13-F14 -113° | 9.06 |
| 3 | H17-N1-S2-O3 45°; N1-S2-C5-N6 -131°; C11-C12-C13-F14 -135° | 9.14 |

**NS(=O)(=O)c1c(Br)cc([N+](=O)[O-])cc1C(F)F**

| conformer | shape | energy above the lowest (kJ/mol) |
| --- | --- | --- |
| 1 | H18-N1-S2-O3 -180°; N1-S2-C5-C6 57°; C8-C9-N10-O11 -1°; C13-C14-C15-F16 106° | 0.00 |
| 2 | H18-N1-S2-O3 10°; N1-S2-C5-C6 57°; C8-C9-N10-O11 -1°; C13-C14-C15-F16 108° | 0.37 |
| 3 | H18-N1-S2-O3 13°; N1-S2-C5-C6 -164°; C8-C9-N10-O11 -179°; C13-C14-C15-F16 -122° | 12.04 |
| 4 | H18-N1-S2-O3 152°; N1-S2-C5-C6 124°; C8-C9-N10-O11 -180°; C13-C14-C15-F16 -73° | 14.46 |

**NS(=O)(=O)c1c(C(F)(F)F)cnnc1F**

| conformer | shape | energy above the lowest (kJ/mol) |
| --- | --- | --- |
| 1 | H16-N1-S2-O3 126°; N1-S2-C5-C6 132°; C5-C6-C7-F8 -70° | 0.00 |
| 2 | H16-N1-S2-O3 -45°; N1-S2-C5-C6 132°; C5-C6-C7-F8 -70° | 0.11 |
| 3 | H16-N1-S2-O3 130°; N1-S2-C5-C6 -92°; C5-C6-C7-F8 -80° | 6.22 |
| 4 | H16-N1-S2-O3 174°; N1-S2-C5-C6 1°; C5-C6-C7-F8 -61° | 8.85 |

**NS(=O)(=O)c1c(/C=N/O)c(O)cc2cc(CO)ccc12**

| conformer | shape | energy above the lowest (kJ/mol) |
| --- | --- | --- |
| 1 | H21-N1-S2-O3 130°; N1-S2-C5-C6 121°; C5-C6-C7-N8 -165°; C7-N8-O9-H24 -179°; C6-C10-O11-H25 -5°; hydrogen bond O11-H···N8 1.74 Å | 0.00 |
| 2 | H21-N1-S2-O3 -146°; N1-S2-C5-C6 49°; C5-C6-C7-N8 -166°; C7-N8-O9-H24 179°; C6-C10-O11-H25 -5°; hydrogen bond O11-H···N8 1.75 Å | 0.64 |
| 3 | H21-N1-S2-O3 127°; N1-S2-C5-C6 113°; C5-C6-C7-N8 165°; C7-N8-O9-H24 178°; C6-C10-O11-H25 5°; hydrogen bond O11-H···N8 1.72 Å | 2.10 |
| 4 | H21-N1-S2-O3 -136°; N1-S2-C5-C6 120°; C5-C6-C7-N8 -165°; C7-N8-O9-H24 -178°; C6-C10-O11-H25 -5°; hydrogen bond O11-H···N8 1.74 Å | 2.86 |
| 5 | H21-N1-S2-O3 33°; N1-S2-C5-C6 -79°; C5-C6-C7-N8 -165°; C7-N8-O9-H24 -177°; C6-C10-O11-H25 -5°; hydrogen bond O11-H···N8 1.75 Å | 3.70 |